Calculated geometry and vibrations (isolated molecules, Å, at the energy minimum)

OC[C@]1(/C=C/c2ncco2)C[C@@H]2CCO[C@@H](OC(F)(F)F)[C@@H]2C1, C15H18F3NO4:

41
OC[C@]1(/C=C/c2ncco2)C[C@@H]2CCO[C@@H](OC(F)(F)F)[C@@H]2C1 C15H18F3NO4
F 2.0473 -4.8480 0.6376
F 2.8218 -3.5190 -0.8546
H 1.8753 -2.1579 0.9011
H 3.1233 3.9779 -4.3731
C 1.7193 -4.1766 -0.4661
C 1.0407 2.9268 -2.2490
O 0.6774 -3.3535 -0.2965
H 1.3628 0.5056 0.9457
H -1.4872 1.4448 2.6509
H -1.8510 -1.8860 -0.4294
H -2.8064 0.3569 0.9314
N 0.2068 3.7059 -2.8652
C 2.2239 3.8150 -3.8119
C 0.9590 4.2837 -3.8760
C 0.3571 0.1182 1.0943
H -1.2580 -3.9202 1.2036
H 0.2608 -0.0930 2.1602
C -1.8484 -1.9067 1.7151
C -1.9523 0.1834 0.2723
C -1.1436 2.0363 1.8022
C 0.8205 2.0613 -1.1043
O -0.0604 2.8090 2.2784
H -2.2808 0.4087 -0.7418
H 0.5369 4.9889 -4.5682
C -1.0428 -3.1635 1.9618
F 1.4103 -5.0497 -1.4107
H -1.9728 2.6754 1.4779
H -1.6718 -1.2075 2.5356
C 0.8161 -2.3666 0.7585
H 0.3492 -0.9663 -0.7600
O 2.2950 2.9390 -2.7680
H -2.9141 -2.1427 1.7168
C -1.4598 -1.2693 0.3809
C -0.7465 1.0960 0.6624
C 0.0665 -1.1394 0.2805
C -0.3785 1.9447 -0.5234
H -1.2423 -3.5883 2.9416
H 1.6863 1.5088 -0.7671
H -1.1909 2.5345 -0.9410
O 0.3589 -2.8766 1.9595
H 0.2929 3.3099 1.5381

Vibrational wavenumbers, cm⁻¹: 12, 18, 28, 45, 54, 64, 81, 96, 132, 138, 149, 184, 198, 244, 264, 269, 313, 329, 335, 346, 359, 405, 414, 444, 463, 497, 505, 542, 550, 604, 621, 631, 665, 683, 694, 738, 761, 767, 785, 807, 828, 858, 867, 878, 879, 885, 921, 930, 955, 968, 982, 992, 1012, 1015, 1033, 1044, 1061, 1074, 1094, 1101, 1110, 1116, 1135, 1162, 1173, 1183, 1191, 1196, 1201, 1218, 1231, 1257, 1270, 1277, 1292, 1293, 1314, 1320, 1328, 1331, 1341, 1348, 1354, 1377, 1388, 1396, 1403, 1407, 1420, 1422, 1432, 1484, 1498, 1509, 1516, 1522, 1550, 1601, 1705, 3001, 3035, 3039, 3044, 3054, 3064, 3068, 3087, 3088, 3094, 3100, 3119, 3129, 3132, 3199, 3275, 3308, 3810
Zero-point energy: 8.898 eV
Entropy at 298.15 K (vibrations below 60 cm^-1 counted as 60): 624.6 J/(mol K)
Rotational constants (GHz): 0.346, 0.140, 0.110

FC(F)/C=C/C=C\Br, C5H5BrF2:

13
FC(F)/C=C/C=C\Br C5H5BrF2
C -0.1566 0.1493 0.1127
F 0.9265 -3.0645 0.1935
H 1.2593 1.7244 -0.3684
H 0.0673 3.5709 0.6148
H -0.9309 -2.3553 0.0776
H 1.4840 -0.6953 -0.9351
C -0.3260 2.5683 0.6447
C 0.0290 -2.2490 -0.4254
F -0.1020 -2.7194 -1.6963
H -1.1061 -0.0543 0.5930
Br -1.9846 2.4573 1.5235
C 0.3083 1.5210 0.1098
C 0.5317 -0.8532 -0.4443

Vibrational wavenumbers, cm⁻¹: 38, 76, 109, 161, 203, 361, 362, 449, 511, 568, 622, 712, 728, 867, 942, 1001, 1062, 1086, 1129, 1171, 1223, 1278, 1323, 1355, 1373, 1423, 1633, 1713, 3103, 3163, 3174, 3182, 3236
Zero-point energy: 2.438 eV
Entropy at 298.15 K (vibrations below 60 cm^-1 counted as 60): 395.7 J/(mol K)
Rotational constants (GHz): 3.809, 0.391, 0.378

FC(F)/C=C\C=C/Br, C5H5BrF2:

13
FC(F)/C=C\C=C/Br C5H5BrF2
C 0.4047 0.6680 0.1987
H 1.0484 1.5316 0.3007
C 1.5245 0.0914 -1.9355
F -2.7365 -0.2058 1.2466
H -0.5733 1.1136 2.0067
C -1.4641 -0.6879 1.1929
H -0.0035 -1.0182 -1.1441
H 1.6425 -0.5415 -2.7995
Br 2.7277 1.5347 -1.9206
C -0.5010 0.4430 1.1610
H -1.4038 -1.3704 0.3496
F -1.2785 -1.4154 2.3291
C 0.6130 -0.1432 -0.9856

Vibrational wavenumbers, cm⁻¹: 28, 37, 115, 151, 226, 370, 416, 441, 548, 572, 657, 718, 726, 812, 937, 997, 1012, 1089, 1121, 1152, 1231, 1273, 1333, 1371, 1395, 1460, 1622, 1705, 3127, 3179, 3185, 3199, 3235
Zero-point energy: 2.445 eV
Entropy at 298.15 K (vibrations below 60 cm^-1 counted as 60): 394.4 J/(mol K)
Rotational constants (GHz): 5.263, 0.377, 0.375

N#CC#Cc1csc(O)c1, C7H3NOS:

13
N#CC#Cc1csc(O)c1 C7H3NOS
H 1.3051 -0.4323 -1.2890
H -1.0008 0.4034 2.3065
C -0.1746 0.1478 1.6665
C 2.0206 -0.4786 0.7531
C 1.1029 -0.3089 -0.2366
O 3.3267 -0.8187 0.6864
C -1.3209 0.3041 -0.4983
C -0.1751 0.0568 0.2993
N -4.3312 0.9781 -2.6224
H 3.5717 -0.9313 -0.2355
C -3.3969 0.7661 -1.9652
S 1.3655 -0.2042 2.3245
C -2.2929 0.5176 -1.1893

Vibrational wavenumbers, cm⁻¹: 62, 66, 182, 202, 218, 269, 344, 376, 409, 482, 497, 524, 532, 559, 626, 730, 744, 800, 823, 892, 1030, 1137, 1210, 1214, 1346, 1439, 1518, 1594, 2197, 2329, 3225, 3262, 3836
Zero-point energy: 2.149 eV
Entropy at 298.15 K (vibrations below 60 cm^-1 counted as 60): 401.7 J/(mol K)
Rotational constants (GHz): 4.158, 0.457, 0.412

C[S@](=O)CN(C=O)Cc1ccc(F)cc1, C10H12FNO2S:

27
C[S@](=O)CN(C=O)Cc1ccc(F)cc1 C10H12FNO2S
C -1.1675 2.0578 -1.1295
C 0.9218 1.3548 -0.1678
H 1.6476 3.0001 -2.3864
H 1.1150 0.7493 0.7176
C 0.3575 -2.6400 1.9967
O 2.2306 -0.4288 -1.6555
H -2.2797 -1.1788 3.5523
S 2.3315 1.0052 -1.2714
H -2.1477 1.7017 -1.4765
H -0.1613 -0.8752 -1.5285
H -1.8148 -0.3451 -1.1884
C -1.5768 -1.3927 2.7611
H -2.4237 -0.0313 1.3445
C -0.5716 -2.3226 2.9687
F -0.4993 -2.9354 4.1607
H 0.9555 2.4151 0.0793
C 0.2727 -1.9974 0.7645
C 1.7580 1.9563 -2.6744
H 0.8068 1.5475 -3.0089
C -1.6472 -0.7637 1.5255
H 1.1278 -3.3665 2.2068
C -0.7292 -1.0618 0.5186
N -0.3658 1.0404 -0.7156
C -0.7923 -0.3568 -0.8097
H 1.0004 -2.2079 -0.0085
O -0.8580 3.2329 -1.1243
H 2.5095 1.8427 -3.4509

Vibrational wavenumbers, cm⁻¹: 30, 35, 47, 61, 100, 145, 169, 215, 232, 259, 279, 302, 348, 351, 366, 390, 423, 426, 498, 514, 554, 642, 666, 676, 710, 741, 782, 835, 852, 866, 891, 910, 957, 961, 979, 988, 996, 1026, 1036, 1096, 1114, 1173, 1181, 1226, 1244, 1267, 1302, 1319, 1322, 1334, 1342, 1396, 1425, 1438, 1444, 1450, 1463, 1472, 1500, 1554, 1646, 1659, 1739, 3000, 3049, 3062, 3063, 3121, 3135, 3155, 3164, 3175, 3186, 3216, 3217
Zero-point energy: 5.697 eV
Entropy at 298.15 K (vibrations below 60 cm^-1 counted as 60): 509.5 J/(mol K)
Rotational constants (GHz): 1.003, 0.297, 0.250

N=C(CC(F)F)c1ccc(F)cc1, C9H8F3N:

21
N=C(CC(F)F)c1ccc(F)cc1 C9H8F3N
F 2.0067 -1.5493 -1.5842
C 1.1371 1.8113 1.3186
C -1.0121 1.4033 2.3629
H 0.2329 0.2249 -2.2097
C -0.1688 -0.7662 -2.0111
N -1.2953 -1.9988 -0.3225
C 0.8471 0.8484 0.3604
F 1.2640 -1.6672 -3.6351
C -0.6533 -0.9270 -0.5869
H 1.5797 0.6257 -0.4019
C -0.3568 0.1411 0.4007
H -1.0098 -0.9430 -2.6792
H 0.5738 -2.8093 -2.1520
C 0.1986 2.0707 2.3005
C 0.8916 -1.7858 -2.3352
C -1.2804 0.4339 1.4070
H -2.2299 -0.0840 1.4297
H -1.7215 1.6496 3.1384
F 0.4674 3.0065 3.2213
H -1.5417 -2.0377 0.6655
H 2.0708 2.3529 1.3130

Vibrational wavenumbers, cm⁻¹: 41, 60, 64, 102, 159, 197, 270, 299, 373, 411, 422, 440, 478, 510, 555, 583, 631, 655, 731, 766, 834, 843, 854, 897, 938, 968, 985, 1010, 1033, 1075, 1111, 1121, 1150, 1181, 1215, 1238, 1274, 1300, 1315, 1329, 1395, 1408, 1428, 1445, 1483, 1554, 1632, 1656, 1670, 3084, 3125, 3146, 3186, 3204, 3218, 3220, 3454
Zero-point energy: 4.260 eV
Entropy at 298.15 K (vibrations below 60 cm^-1 counted as 60): 446.4 J/(mol K)
Rotational constants (GHz): 1.856, 0.378, 0.331